# Conformers, calculated (isolated molecules, atoms numbered as in the SMILES, hydrogens last, machine-learned potential, ±0.1 kcal/mol)

## CC(C)[C@@H]1CCC[C@H]1S(=O)(=O)c1nc[nH]n1

conformer,shape,energy above the lowest (kcal/mol)
1,C1-C2-C4-C5 -179°; C7-C8-S9-O10 180°; C8-S9-C12-N13 -52°,0.00
2,C1-C2-C4-C5 56°; C7-C8-S9-O10 180°; C8-S9-C12-N13 -50°,0.47
3,C1-C2-C4-C5 59°; C7-C8-S9-O10 64°; C8-S9-C12-N13 68°,0.71
4,C1-C2-C4-C5 -179°; C7-C8-S9-O10 -58°; C8-S9-C12-N13 79°,1.05
5,C1-C2-C4-C5 -68°; C7-C8-S9-O10 -59°; C8-S9-C12-N13 83°,1.14

## CC(C)[C@@H]1CCC[C@@H]1S[C@@]1(CC(=O)c2csnn2)CCCCO1

conformer,shape,energy above the lowest (kcal/mol)
1,C1-C2-C4-C5 177°; C7-C8-S9-C10 72°; C8-S9-C10-C11 52°; S9-C10-C11-C12 -98°; C10-C11-C12-O13 98°,0.00
2,C1-C2-C4-C5 177°; C7-C8-S9-C10 79°; C8-S9-C10-C11 -81°; S9-C10-C11-C12 -38°; C10-C11-C12-O13 111°; S9 on C10 equatorial; C11 on C10 axial,2.19
3,C1-C2-C4-C5 51°; C7-C8-S9-C10 167°; C8-S9-C10-C11 179°; S9-C10-C11-C12 60°; C10-C11-C12-O13 75°; S9 on C10 equatorial; C11 on C10 axial,2.44
4,C1-C2-C4-C5 177°; C7-C8-S9-C10 103°; C8-S9-C10-C11 167°; S9-C10-C11-C12 -51°; C10-C11-C12-O13 110°,3.17
5,C1-C2-C4-C5 -60°; C7-C8-S9-C10 89°; C8-S9-C10-C11 74°; S9-C10-C11-C12 176°; C10-C11-C12-O13 85°,3.41

## CC(C)[C@@H]1CCC[C@@H]1S[C@]1(CC(=O)c2csnn2)CCCCO1

conformer,shape,energy above the lowest (kcal/mol)
1,C1-C2-C4-C5 51°; C7-C8-S9-C10 155°; C8-S9-C10-C11 -62°; S9-C10-C11-C12 151°; C10-C11-C12-O13 92°,0.00
2,C1-C2-C4-C5 -60°; C7-C8-S9-C10 103°; C8-S9-C10-C11 -62°; S9-C10-C11-C12 -178°; C10-C11-C12-O13 80°; S9 on C10 equatorial; C11 on C10 axial,0.44
3,C1-C2-C4-C5 171°; C7-C8-S9-C10 100°; C8-S9-C10-C11 -65°; S9-C10-C11-C12 -58°; C10-C11-C12-O13 -36°; S9 on C10 equatorial; C11 on C10 axial,1.58
4,C1-C2-C4-C5 -66°; C7-C8-S9-C10 154°; C8-S9-C10-C11 -87°; S9-C10-C11-C12 68°; C10-C11-C12-O13 83°; S9 on C10 equatorial; C11 on C10 axial,2.10
5,C1-C2-C4-C5 -56°; C7-C8-S9-C10 92°; C8-S9-C10-C11 67°; S9-C10-C11-C12 -113°; C10-C11-C12-O13 60°; S9 on C10 equatorial; C11 on C10 axial,2.69

## CC(C)[C@@H]1CCC[C@H]1S[C@@]1(CC(=O)c2csnn2)CCCCO1

conformer,shape,energy above the lowest (kcal/mol)
1,C1-C2-C4-C5 -70°; C7-C8-S9-C10 -83°; C8-S9-C10-C11 -102°; S9-C10-C11-C12 55°; C10-C11-C12-O13 61°; S9 on C10 equatorial; C11 on C10 axial,0.00
2,C1-C2-C4-C5 67°; C7-C8-S9-C10 -148°; C8-S9-C10-C11 81°; S9-C10-C11-C12 -52°; C10-C11-C12-O13 96°; S9 on C10 equatorial; C11 on C10 axial,0.56
3,C1-C2-C4-C5 79°; C7-C8-S9-C10 47°; C8-S9-C10-C11 57°; S9-C10-C11-C12 178°; C10-C11-C12-O13 -10°; S9 on C10 axial; C11 on C10 equatorial,0.71
4,C1-C2-C4-C5 -180°; C7-C8-S9-C10 51°; C8-S9-C10-C11 151°; S9-C10-C11-C12 -44°; C10-C11-C12-O13 113°; S9 on C10 equatorial; C11 on C10 axial,2.09
5,C1-C2-C4-C5 -63°; C7-C8-S9-C10 -169°; C8-S9-C10-C11 -78°; S9-C10-C11-C12 -43°; C10-C11-C12-O13 111°; S9 on C10 equatorial; C11 on C10 axial,2.16

## CC(C)[C@@H]1CCC[C@H]1S[C@]1(CC(=O)c2csnn2)CCCCO1

conformer,shape,energy above the lowest (kcal/mol)
1,C1-C2-C4-C5 -67°; C7-C8-S9-C10 -67°; C8-S9-C10-C11 89°; S9-C10-C11-C12 65°; C10-C11-C12-O13 91°; S9 on C10 axial; C11 on C10 equatorial,0.00
2,C1-C2-C4-C5 -69°; C7-C8-S9-C10 -76°; C8-S9-C10-C11 -53°; S9-C10-C11-C12 -45°; C10-C11-C12-O13 95°,0.34
3,C1-C2-C4-C5 -69°; C7-C8-S9-C10 -127°; C8-S9-C10-C11 75°; S9-C10-C11-C12 -60°; C10-C11-C12-O13 102°; S9 on C10 axial; C11 on C10 equatorial,1.16
4,C1-C2-C4-C5 -73°; C7-C8-S9-C10 -59°; C8-S9-C10-C11 -47°; S9-C10-C11-C12 179°; C10-C11-C12-O13 88°,1.66
5,C1-C2-C4-C5 57°; C7-C8-S9-C10 -64°; C8-S9-C10-C11 85°; S9-C10-C11-C12 30°; C10-C11-C12-O13 -117°; S9 on C10 axial; C11 on C10 equatorial,2.38

## CC(C)[C@@H]1CCC[C@@]2(C(N)=O)CCC[C@@H]12

conformer,shape,energy above the lowest (kcal/mol)
1,C1-C2-C4-C5 -174°; C7-C8-C9-N10 13°; C8-C9-N10-H30 -3°; C2 on C4 axial; C9 on C8 axial; C12 on C8 equatorial; C14 on C15 axial,0.00
2,C1-C2-C4-C5 -76°; C7-C8-C9-N10 37°; C8-C9-N10-H30 170°,0.40
3,C1-C2-C4-C5 -46°; C7-C8-C9-N10 -175°; C8-C9-N10-H30 -168°; C2 on C4 axial; C9 on C8 axial; C12 on C8 equatorial; C14 on C15 axial,0.62
4,C1-C2-C4-C5 -157°; C7-C8-C9-N10 55°; C8-C9-N10-H30 172°,2.11